Geometry (calculated, gas phase, Å, at the energy minimum)

14
C4H6O3S
C 0.752 -0.310 0.893
H -2.494 0.323 -2.496
H 2.268 -1.716 1.235
H -1.517 -1.076 -1.959
S -1.742 0.601 -0.333
O 3.094 0.117 1.176
H 2.881 1.023 1.409
C -0.275 0.059 0.374
C -1.588 0.007 -1.982
H -0.711 0.458 -2.435
C 2.006 -0.705 1.542
O -1.708 2.027 -0.357
H 1.848 -0.715 2.623
O -2.812 -0.091 0.308
SMILES: CS(=O)(=O)C#CCO

14
C4H6O2S2
C -0.211 -0.245 1.217
O -1.376 -1.762 -1.860
H 0.649 -1.039 2.955
H -0.727 0.024 3.228
H 0.578 2.197 2.480
S -0.991 -0.414 -1.595
C -0.531 -0.313 0.054
O -1.889 0.663 -1.863
S 1.362 1.206 2.917
C 0.160 -0.127 2.617
C 0.534 -0.092 -2.411
H 1.251 -0.857 -2.130
H 0.877 0.901 -2.135
H 0.314 -0.142 -3.475
SMILES: CS(=O)(=O)C#CCS

18
C6H8O3S
C 2.544 0.140 -0.809
H -0.563 1.091 2.505
H -2.060 -2.029 0.593
O -2.061 1.447 0.132
S -2.102 0.294 0.978
H -2.997 -1.110 -0.617
H 3.554 0.104 -0.422
O 2.323 -0.692 -1.953
C -0.548 0.201 1.875
H -1.211 -1.105 -0.695
C -2.076 -1.146 -0.040
H 1.356 1.157 -2.352
O -3.138 0.148 1.957
H 3.169 1.116 -2.684
C 1.490 0.157 0.174
C 0.595 0.182 0.982
C 2.323 0.723 -2.136
H -0.598 -0.681 2.512
SMILES: CS(=O)(=O)CC#C[C@@H]1CO1